**Computed effects of one substituent (isolated molecules, 298.15 K, ±0.5 kcal/mol)**

Bond dissociation enthalpy:

{"substituent": "fluoro", "molecule": "O=C(CS)OCF", "product": "O=[C]CS + [O]CF", "bond_dissociation_enthalpy_kcal_per_mol": 93.3}
{"substituent": "methylthio", "molecule": "CSCOC(=O)CS", "product": "CSC[O] + O=[C]CS", "bond_dissociation_enthalpy_kcal_per_mol": 95.6}
{"substituent": "phenoxy", "molecule": "O=C(CS)OCOc1ccccc1", "product": "O=[C]CS + [O]COc1ccccc1", "bond_dissociation_enthalpy_kcal_per_mol": 96.6}
{"substituent": "trifluoromethyl", "molecule": "O=C(CS)OCC(F)(F)F", "product": "O=[C]CS + [O]CC(F)(F)F", "bond_dissociation_enthalpy_kcal_per_mol": 98.7}
{"substituent": "aminomethyl", "molecule": "NCCOC(=O)CS", "product": "NCC[O] + O=[C]CS", "bond_dissociation_enthalpy_kcal_per_mol": 99.3}

{"substituent": "2-hydroxyethyl", "molecule": "O=CCC(CCO)COc1ccccc1", "product": "O=C[CH]C(CCO)COc1ccccc1 + [H]", "bond_dissociation_enthalpy_kcal_per_mol": 89.7}
{"substituent": "H", "molecule": "O=CCCCOc1ccccc1", "product": "O=C[CH]CCOc1ccccc1 + [H]", "bond_dissociation_enthalpy_kcal_per_mol": 91.4}
{"substituent": "fluoromethyl", "molecule": "O=CCC(CF)COc1ccccc1", "product": "O=C[CH]C(CF)COc1ccccc1 + [H]", "bond_dissociation_enthalpy_kcal_per_mol": 92.1}
{"substituent": "chloromethyl", "molecule": "O=CCC(CCl)COc1ccccc1", "product": "O=C[CH]C(CCl)COc1ccccc1 + [H]", "bond_dissociation_enthalpy_kcal_per_mol": 92.2}
{"substituent": "methylsulfonyl", "molecule": "CS(=O)(=O)C(CC=O)COc1ccccc1", "product": "CS(=O)(=O)C([CH]C=O)COc1ccccc1 + [H]", "bond_dissociation_enthalpy_kcal_per_mol": 93.0}

Deprotonation enthalpy:

{"substituent": "formyl", "molecule": "CC(=O)OCC=O", "product": "[CH2-]C(=O)OCC=O", "deprotonation_enthalpy_kcal_per_mol": 362.0}
{"substituent": "2-hydroxyethyl", "molecule": "CC(=O)OCCCO", "product": "[CH2-]C(=O)OCCCO", "deprotonation_enthalpy_kcal_per_mol": 362.2}
{"substituent": "silyl", "molecule": "CC(=O)OC[SiH3]", "product": "[CH2-]C(=O)OC[SiH3]", "deprotonation_enthalpy_kcal_per_mol": 369.2}
{"substituent": "isopropyl", "molecule": "CC(=O)OCC(C)C", "product": "[CH2-]C(=O)OCC(C)C", "deprotonation_enthalpy_kcal_per_mol": 371.3}
{"substituent": "dimethylamino", "molecule": "CC(=O)OCN(C)C", "product": "[CH2-]C(=O)OCN(C)C", "deprotonation_enthalpy_kcal_per_mol": 371.7}